Vibrations (calculated, gas phase, harmonic)

CC(=O)COC(=O)[C@H](N)F, C5H8FNO3

Frequencies (harmonic, cm-1): 41, 49, 63, 95, 112, 208, 240, 293, 339, 354, 402, 430, 458, 536, 643, 694, 756, 784, 837, 856, 920, 946, 977, 1083, 1105, 1148, 1202, 1256, 1290, 1312, 1369, 1390, 1407, 1459, 1475, 1487, 1491, 1652, 1800, 1823, 3045, 3069, 3116, 3129, 3135, 3167, 3547, 3654
Zero-point energy: 86.7 kcal/mol
Entropy at 298.15 K (vibrations below 60 cm^-1 counted as 60): 434.9 J/(mol K)
Rotational constants (GHz): 3.192, 0.692, 0.647

CC(=O)COC(=O)C(N)N, C5H10N2O3

Frequencies (harmonic, cm-1): 36, 48, 60, 98, 114, 197, 229, 265, 301, 317, 349, 400, 442, 459, 522, 617, 640, 777, 825, 839, 904, 917, 936, 975, 1007, 1090, 1106, 1168, 1198, 1206, 1245, 1302, 1315, 1389, 1404, 1410, 1436, 1465, 1476, 1487, 1639, 1658, 1796, 1815, 2985, 3045, 3068, 3116, 3125, 3167, 3505, 3517, 3594, 3611
Zero-point energy: 102.4 kcal/mol
Entropy at 298.15 K (vibrations below 60 cm^-1 counted as 60): 443.1 J/(mol K)
Rotational constants (GHz): 3.118, 0.708, 0.666

CC(=O)N[C@H](N)C(=O)OCC#N, C6H9N3O3

Frequencies (harmonic, cm-1): 32, 39, 52, 76, 89, 106, 148, 224, 243, 271, 298, 321, 327, 366, 392, 413, 516, 597, 626, 664, 740, 780, 865, 902, 929, 998, 1000, 1047, 1050, 1062, 1093, 1173, 1204, 1240, 1299, 1311, 1384, 1403, 1412, 1420, 1478, 1479, 1491, 1542, 1662, 1735, 1820, 2302, 3060, 3086, 3100, 3142, 3158, 3164, 3505, 3605, 3658
Zero-point energy: 101.6 kcal/mol
Entropy at 298.15 K (vibrations below 60 cm^-1 counted as 60): 481.9 J/(mol K)
Rotational constants (GHz): 1.919, 0.532, 0.467

CC(=O)N[C@H](N)C(=O)OCC1CC1, C8H14N2O3

Frequencies (harmonic, cm-1): 27, 36, 45, 66, 77, 96, 109, 132, 208, 265, 269, 276, 337, 363, 380, 415, 486, 494, 560, 627, 669, 708, 783, 783, 817, 852, 875, 892, 940, 948, 983, 1004, 1021, 1043, 1058, 1062, 1086, 1121, 1139, 1148, 1198, 1206, 1221, 1228, 1246, 1283, 1321, 1373, 1398, 1411, 1432, 1452, 1478, 1481, 1494, 1500, 1522, 1542, 1664, 1734, 1779, 3059, 3080, 3118, 3138, 3142, 3148, 3152, 3155, 3176, 3236, 3251, 3499, 3588, 3628
Zero-point energy: 142.3 kcal/mol
Entropy at 298.15 K (vibrations below 60 cm^-1 counted as 60): 507.5 J/(mol K)
Rotational constants (GHz): 1.769, 0.347, 0.317